**Conformers, computed (isolated molecules, atoms numbered as in the SMILES, hydrogens last, machine-learned potential, ±0.4 kJ/mol)**

CC(C)(C)CN(C=O)CC#N:

conformer: shape | ΔE (kJ/mol)
1: C1-C2-C5-N6 64°; C2-C5-N6-C7 -96°; C5-N6-C7-O8 -177°; C5-N6-C9-C10 57° | 0.00
2: C1-C2-C5-N6 59°; C2-C5-N6-C7 100°; C5-N6-C7-O8 -8°; C5-N6-C9-C10 -63° | 3.74
3: C1-C2-C5-N6 173°; C2-C5-N6-C7 -101°; C5-N6-C7-O8 4°; C5-N6-C9-C10 -109° | 10.05

CC(C)(C)CN(C=O)CC(F)F:

1: C1-C2-C5-N6 -178°; C2-C5-N6-C7 -95°; C5-N6-C7-O8 -176°; C5-N6-C9-C10 96°; N6-C9-C10-F11 -63° | 0.00
2: C1-C2-C5-N6 -172°; C2-C5-N6-C7 110°; C5-N6-C7-O8 170°; C5-N6-C9-C10 131°; N6-C9-C10-F11 -57° | 6.57
3: C1-C2-C5-N6 -63°; C2-C5-N6-C7 91°; C5-N6-C7-O8 -179°; C5-N6-C9-C10 -79°; N6-C9-C10-F11 -49° | 9.66
4: C1-C2-C5-N6 57°; C2-C5-N6-C7 90°; C5-N6-C7-O8 -178°; C5-N6-C9-C10 -78°; N6-C9-C10-F11 178° | 13.25

CC(C)(C)CN(C=O)CCC#N:

1: C1-C2-C5-N6 60°; C2-C5-N6-C7 95°; C5-N6-C7-O8 178°; C5-N6-C9-C10 -102°; N6-C9-C10-C11 61° | 0.00
2: C1-C2-C5-N6 -178°; C2-C5-N6-C7 -96°; C5-N6-C7-O8 -176°; C5-N6-C9-C10 97°; N6-C9-C10-C11 -176° | 6.10
3: C1-C2-C5-N6 -68°; C2-C5-N6-C7 -113°; C5-N6-C7-O8 -165°; C5-N6-C9-C10 -139°; N6-C9-C10-C11 57° | 8.72
4: C1-C2-C5-N6 -67°; C2-C5-N6-C7 -109°; C5-N6-C7-O8 -172°; C5-N6-C9-C10 -124°; N6-C9-C10-C11 174° | 8.89
5: C1-C2-C5-N6 -179°; C2-C5-N6-C7 -97°; C5-N6-C7-O8 4°; C5-N6-C9-C10 78°; N6-C9-C10-C11 -177° | 10.87

CC(C)(C)CN(C=O)CCN:

1: C1-C2-C5-N6 178°; C2-C5-N6-C7 91°; C5-N6-C7-O8 -179°; C5-N6-C9-C10 -103°; N6-C9-C10-N11 59° | 0.00
2: C1-C2-C5-N6 -64°; C2-C5-N6-C7 98°; C5-N6-C7-O8 173°; C5-N6-C9-C10 -73°; N6-C9-C10-N11 -49° | 1.44
3: C1-C2-C5-N6 177°; C2-C5-N6-C7 95°; C5-N6-C7-O8 177°; C5-N6-C9-C10 -91°; N6-C9-C10-N11 -180° | 1.88
4: C1-C2-C5-N6 63°; C2-C5-N6-C7 -96°; C5-N6-C7-O8 -176°; C5-N6-C9-C10 88°; N6-C9-C10-N11 179° | 3.00
5: C1-C2-C5-N6 178°; C2-C5-N6-C7 91°; C5-N6-C7-O8 -177°; C5-N6-C9-C10 -105°; N6-C9-C10-N11 61° | 4.06

CC(C)(C)CN(C=O)COC(F)(F)F:

1: C1-C2-C5-N6 -179°; C2-C5-N6-C7 -100°; C5-N6-C7-O8 8°; C5-N6-C9-O10 73°; N6-C9-O10-C11 -150° | 0.00
2: C1-C2-C5-N6 61°; C2-C5-N6-C7 -99°; C5-N6-C7-O8 8°; C5-N6-C9-O10 73°; N6-C9-O10-C11 -163° | 0.10
3: C1-C2-C5-N6 177°; C2-C5-N6-C7 98°; C5-N6-C7-O8 175°; C5-N6-C9-O10 -71°; N6-C9-O10-C11 135° | 3.78
4: C1-C2-C5-N6 179°; C2-C5-N6-C7 98°; C5-N6-C7-O8 174°; C5-N6-C9-O10 -72°; N6-C9-O10-C11 -180° | 4.49
5: C1-C2-C5-N6 -49°; C2-C5-N6-C7 100°; C5-N6-C7-O8 -4°; C5-N6-C9-O10 98°; N6-C9-O10-C11 -176° | 5.97

CC(C)(C)CN(C=O)Cc1ccco1:

1: C1-C2-C5-N6 -63°; C2-C5-N6-C7 99°; C5-N6-C7-O8 172°; C5-N6-C9-C10 -80°; N6-C9-C10-C11 -89° | 0.00
2: C1-C2-C5-N6 -177°; C2-C5-N6-C7 -96°; C5-N6-C7-O8 -179°; C5-N6-C9-C10 49°; N6-C9-C10-C11 -120° | 1.51
3: C1-C2-C5-N6 -180°; C2-C5-N6-C7 -93°; C5-N6-C7-O8 -179°; C5-N6-C9-C10 -103°; N6-C9-C10-C11 -58° | 3.47
4: C1-C2-C5-N6 -176°; C2-C5-N6-C7 -95°; C5-N6-C7-O8 -176°; C5-N6-C9-C10 74°; N6-C9-C10-C11 23° | 3.82